Heats of reaction, calculated (gas phase, 298.15 K, ±0.9 kcal/mol)

| reaction | ΔH (kcal/mol) | ΔG (kcal/mol) |
| --- | --- | --- |
| CN(C)C(F)NC(=O)c1ccccc1 + O[N+](=O)[O-] (nitric acid) -> CN(C)C(F)NC(=O)c1ccccc1[N+](=O)[O-] + O (water) | -26.1 | -23.7 |
| CN(C)C(F)NC(=O)c1ccccc1 + O (water) -> CN(C)C(N)F + O=C(O)c1ccccc1 (benzoic acid) | 0.3 | -0.9 |
| CN(C)C(F)NC(=O)c1ccccc1 + C (methane) -> CN(C)C(F)NC=O + Cc1ccccc1 (toluene) | 9.2 | 6.1 |
| CN(C)C(F)NC(=O)c1ccccc1 + ClCl (chlorine) -> CN(C)C(F)NC(=O)c1ccccc1Cl + Cl (hydrogen chloride) | -26.8 | -25.8 |
| CN(C)C(F)NC(=O)c1ccccc1 + ClCl (chlorine) -> CN(C)C(F)NC(=O)c1ccc(Cl)cc1 + Cl (hydrogen chloride) | -28.9 | -28.2 |
| CN(C)C(F)NC(=O)c1ccccc1 + ClCl (chlorine) -> CN(CCl)C(F)NC(=O)c1ccccc1 + Cl (hydrogen chloride) | -32.3 | -31.3 |
| CN(C)C(F)NC(=O)c1ccccc1 + O[N+](=O)[O-] (nitric acid) -> CN(C)C(F)NC(=O)c1ccc([N+](=O)[O-])cc1 + O (water) | -29.1 | -27.6 |
| CN(C)C(F)NC(=O)c1ccccc1 + ClCl (chlorine) -> CN(C)C(F)(Cl)NC(=O)c1ccccc1 + Cl (hydrogen chloride) | -28.7 | -27.9 |
| CN(C)C(NC(=O)c1ccccc1)C(=O)O + ClCl (chlorine) -> CN(C)C(NC(=O)c1ccc(Cl)cc1)C(=O)O + Cl (hydrogen chloride) | -28.9 | -28.4 |
| CN(C)C(NC(=O)c1ccccc1)C(=O)O -> CN(C)CNC(=O)c1ccccc1 + O=C=O (carbon dioxide) | -4.6 | -16.3 |
| CN(C)C(NC(=O)c1ccccc1)C(=O)O + O[N+](=O)[O-] (nitric acid) -> CN(C)C(NC(=O)c1cccc([N+](=O)[O-])c1)C(=O)O + O (water) | -27.5 | -26.5 |
| CN(C)C(NC(=O)c1ccccc1)C(=O)O + O (water) -> CN(C)C(N)C(=O)O + O=C(O)c1ccccc1 (benzoic acid) | 7.2 | 4.8 |
| CN(C)C(NC(=O)c1ccccc1)C(=O)O + O[N+](=O)[O-] (nitric acid) -> CN(C)C(NC(=O)c1ccc([N+](=O)[O-])cc1)C(=O)O + O (water) | -24.6 | -23.7 |
| CN(C)C(NC(=O)c1ccccc1)C(=O)O + ClCl (chlorine) -> CN(C)C(NC(=O)c1cccc(Cl)c1)C(=O)O + Cl (hydrogen chloride) | -28.8 | -28.1 |
| CN(C)C(NC(=O)c1ccccc1)C(=O)O + CN (methylamine) -> CNC(=O)C(NC(=O)c1ccccc1)N(C)C + O (water) | -10.0 | -9.5 |
| CN(C)C(NC(=O)c1ccccc1)C(=O)O + ClCl (chlorine) -> CN(CCl)C(NC(=O)c1ccccc1)C(=O)O + Cl (hydrogen chloride) | -27.6 | -27.6 |